**Proton affinities of O=C(S)CCl, calculated (gas phase, 298.15 K, ±0.4 kcal/mol)**

ion formed,atom,proton affinity (kcal/mol)
[OH+]=C(S)CCl,O,188.8
O=C([SH2+])CCl,S,173.3